**Bonds broken and formed (calculated, isolated molecules, 298.15 K, bond dissociation enthalpies in kJ/mol, ±2 kJ/mol)**

OCCCCCCC1CC1 + hydrogen bromide, Br → BrCCCCCC1CC1 + methanol, CO: ΔH 26 kJ/mol
  broken: C-C in OCCCCCCC1CC1 361, Br-H in hydrogen bromide, Br 365
  formed: C-Br in BrCCCCCC1CC1 298, C-H in methanol, CO 402